# Bond strengths, calculated (gas phase, 298.15 K, ±2 kJ/mol)

## C=CC(OC(=O)CC(=C)C)C(F)F

| bond | radicals formed | bond dissociation enthalpy (kJ/mol) |
| --- | --- | --- |
| C-F | C=CC([CH]F)OC(=O)CC(=C)C + [F] | 504 |
| C-H | [CH]=C(C)CC(=O)OC(C=C)C(F)F + [H] | 471 |
| C-H | [CH]=CC(OC(=O)CC(=C)C)C(F)F + [H] | 469 |
| C-H | C=[C]C(OC(=O)CC(=C)C)C(F)F + [H] | 463 |
| C-H | C=CC(OC(=O)CC(=C)C)[C](F)F + [H] | 428 |
| C-C | C=[C]CC(=O)OC(C=C)C(F)F + [CH3] | 423 |
| C-O | C=CC([O])C(F)F + C=C(C)C[C]=O | 421 |
| C-C | [CH]=C + C=C(C)CC(=O)O[CH]C(F)F | 419 |
| C-C | [CH2]C(=O)OC(C=C)C(F)F + C=[C]C | 395 |
| C-H | [CH2]C(=C)CC(=O)OC(C=C)C(F)F + [H] | 375 |
| C-H | C=C[C](OC(=O)CC(=C)C)C(F)F + [H] | 362 |
| C-H | C=CC(OC(=O)[CH]C(=C)C)C(F)F + [H] | 353 |
| C-C | C=CC(O[C]=O)C(F)F + [CH2]C(=C)C | 337 |
| C-C | C=C[CH]OC(=O)CC(=C)C + F[CH]F | 324 |
| C-O | C=C[CH]C(F)F + C=C(C)CC([O])=O | 311 |

## CC(=O)c1ccc2c(C(F)(F)F)c[nH]c2c1

| bond | radicals formed | bond dissociation enthalpy (kJ/mol) |
| --- | --- | --- |
| C-F | CC(=O)c1ccc2c([C](F)F)c[nH]c2c1 + [F] | 507 |
| C-H | CC(=O)c1ccc2c(C(F)(F)F)[c][nH]c2c1 + [H] | 505 |
| C-C | CC(=O)c1ccc2[c]c[nH]c2c1 + F[C](F)F | 497 |
| C-H | CC(=O)c1c[c]c2c(C(F)(F)F)c[nH]c2c1 + [H] | 478 |
| C-H | CC(=O)c1[c]c2[nH]cc(C(F)(F)F)c2cc1 + [H] | 475 |
| C-H | CC(=O)c1[c]cc2c(C(F)(F)F)c[nH]c2c1 + [H] | 470 |
| C-C | C[C]=O + FC(F)(F)c1c[nH]c2c[c]ccc12 | 414 |
| N-H | CC(=O)c1ccc2c(c1)[N]C=C2C(F)(F)F + [H] | 405 |
| C-H | [CH2]C(=O)c1ccc2c(C(F)(F)F)c[nH]c2c1 + [H] | 405 |
| C-C | [CH3] + O=[C]c1ccc2c(C(F)(F)F)c[nH]c2c1 | 356 |